# Computed effects of one substituent (isolated molecules, 298.15 K, machine-learned potential, ±0.02 eV)

## Bond dissociation enthalpy

substituent,molecule,product,bond dissociation enthalpy (eV)
amino,N#CCNC(=O)OCN,N#C[CH]NC(=O)OCN + [H],3.650
H,COC(=O)NCC#N,COC(=O)N[CH]C#N + [H],3.673
methoxycarbonyl,COC(=O)COC(=O)NCC#N,COC(=O)COC(=O)N[CH]C#N + [H],3.687
hydroxy,N#CCNC(=O)OCO,N#C[CH]NC(=O)OCO + [H],3.693
formyl,N#CCNC(=O)OCC=O,N#C[CH]NC(=O)OCC=O + [H],3.721

substituent,molecule,product,bond dissociation enthalpy (eV)
methylthio,CSc1ccc2c(C#N)c[nH]c2c1,CSc1[c]cc2c(C#N)c[nH]c2c1 + [H],4.875
H,N#Cc1c[nH]c2ccccc12,N#Cc1c[nH]c2cc[c]cc12 + [H],4.916
bromo,N#Cc1c[nH]c2cc(Br)ccc12,N#Cc1c[nH]c2cc(Br)[c]cc12 + [H],4.971
chloro,N#Cc1c[nH]c2cc(Cl)ccc12,N#Cc1c[nH]c2cc(Cl)[c]cc12 + [H],4.989
nitro,N#Cc1c[nH]c2cc([N+](=O)[O-])ccc12,N#Cc1c[nH]c2cc([N+](=O)[O-])[c]cc12 + [H],5.032

## Hydrolysis of the C(=O)-N bond with O

substituent,molecule,product,reaction enthalpy (eV)
methoxy,CCCNC(=O)c1cccc(OC)c1,CCCN + COc1cccc(C(=O)O)c1,0.266
mercapto,CCCNC(=O)c1cccc(S)c1,CCCN + O=C(O)c1cccc(S)c1,0.272
bromo,CCCNC(=O)c1cccc(Br)c1,CCCN + O=C(O)c1cccc(Br)c1,0.275
nitro,CCCNC(=O)c1cccc([N+](=O)[O-])c1,CCCN + O=C(O)c1cccc([N+](=O)[O-])c1,0.300
methylsulfonyl,CCCNC(=O)c1cccc(S(C)(=O)=O)c1,CCCN + CS(=O)(=O)c1cccc(C(=O)O)c1,0.311